Reaction enthalpies from bond strengths, computed (isolated molecules, 298.15 K, bond dissociation enthalpies in kJ/mol, from a machine-learned potential, ±1.8 kJ/mol)

Fc1cncnc1 + hydrogen ([H][H]) → hydrogen fluoride (F) + pyrimidine (c1cncnc1)
Broken: F-C in Fc1cncnc1 522.1, H-H in hydrogen ([H][H]) 435.4
Formed: F-H in hydrogen fluoride (F) 570.3, C-H in pyrimidine (c1cncnc1) 477.4
ΔH = 957.5 - 1047.7 = -90.2 kJ/mol